**Reaction enthalpies from bond strengths (computed, gas phase, 298.15 K, bond dissociation enthalpies in kcal/mol, from a machine-learned potential, ±0.5 kcal/mol)**

CN(C)c1nccc(Cl)n1 + chlorine (ClCl) → CN(C)c1ncc(Cl)c(Cl)n1 + hydrogen chloride (Cl)
Broken: C-H in CN(C)c1nccc(Cl)n1 117.2, Cl-Cl in chlorine (ClCl) 57.8
Formed: C-Cl in CN(C)c1ncc(Cl)c(Cl)n1 97.6, H-Cl in hydrogen chloride (Cl) 103.0
ΔH = 175.0 - 200.6 = -25.6 kcal/mol